# Calculated geometry (isolated molecules, Å, at the energy minimum)

12
C4H5ClN2
C 0.110 0.075 0.218
C -0.870 -1.894 -0.441
H -1.297 -1.885 0.563
C 0.943 1.309 0.013
N -0.075 -0.730 -0.742
H 1.175 1.413 -1.044
Cl 0.149 -3.348 -0.559
H -1.650 -1.997 -1.188
H 1.880 1.211 0.564
H -0.304 -0.088 1.218
C 0.252 2.504 0.499
N -0.313 3.429 0.899
SMILES: N#CC/C=N/CCl